Reaction enthalpies from bond strengths (computed, gas phase, 298.15 K, bond dissociation enthalpies in kJ/mol, machine-learned potential, ±2 kJ/mol):

COCCS(N)(=O)=O + CCl → CCS(N)(=O)=O + COCCl
Broken: C-C in COCCS(N)(=O)=O 378.4, C-Cl in CCl 349.7
Formed: C-C in CCS(N)(=O)=O 391.2, C-Cl in COCCl 349.0
ΔH = 728.1 - 740.2 = -12.1 kJ/mol